## Conformers of COC(=O)CC(=O)Nc1cccc(O)c1, calculated (gas phase, atoms numbered as in the SMILES, hydrogens last, machine-learned potential, ±0.4 kJ/mol)

conformer: shape | relative energy (kJ/mol)
- 1: C1-O2-C3-O4 -1°; O2-C3-C5-C6 151°; C3-C5-C6-O7 -158°; C5-C6-N8-C9 177°; C6-N8-C9-C10 178°; hydrogen bond N8-H···O4 1.91 Å | 0.00
- 2: C1-O2-C3-O4 -1°; O2-C3-C5-C6 164°; C3-C5-C6-O7 -167°; C5-C6-N8-C9 178°; C6-N8-C9-C10 -1°; hydrogen bond N8-H···O4 1.89 Å | 4.26
- 3: C1-O2-C3-O4 0°; O2-C3-C5-C6 173°; C3-C5-C6-O7 -174°; C5-C6-N8-C9 179°; C6-N8-C9-C10 180°; hydrogen bond N8-H···O4 1.88 Å | 4.66
- 4: C1-O2-C3-O4 1°; O2-C3-C5-C6 -172°; C3-C5-C6-O7 175°; C5-C6-N8-C9 -180°; C6-N8-C9-C10 0°; hydrogen bond N8-H···O4 1.88 Å | 5.79
- 5: C1-O2-C3-O4 -1°; O2-C3-C5-C6 -74°; C3-C5-C6-O7 -134°; C5-C6-N8-C9 178°; C6-N8-C9-C10 -178° | 10.14